Calculated bond lengths and angles (gas phase, atoms numbered as in the SMILES, hydrogens last):

S[C@@H]1CC[C@@H]([C@@H]2CO2)C1:

bond: length (Å)
S1-C2: 1.824
C2-C3: 1.526
C3-C4: 1.535
C4-C5: 1.553
C5-C6: 1.504
C6-C7: 1.460
C7-O8: 1.433
C5-C9: 1.536
C9-C2: 1.527
O8-C6: 1.431

angle: value (degrees)
S1-C2-C3: 112.8
S1-C2-C9: 107.8
C3-C2-C9: 102.3
C2-C3-C4: 104.7
C3-C4-C5: 105.8
C4-C5-C6: 111.6
C4-C5-C9: 105.3
C6-C5-C9: 114.2
C5-C6-C7: 123.9
C5-C6-O8: 116.7
C7-C6-O8: 59.4
C6-C7-O8: 59.3
C7-O8-C6: 61.3
C5-C9-C2: 104.8

[SiH3][C@@H]1CC[C@@H](C2CC2)C1:

bond: length (Å)
Si1-C2: 1.867
C2-C3: 1.539
C3-C4: 1.524
C4-C5: 1.532
C5-C6: 1.502
C6-C7: 1.502
C7-C8: 1.507
C5-C9: 1.550
C9-C2: 1.551
C8-C6: 1.501

angle: value (degrees)
Si1-C2-C3: 114.2
Si1-C2-C9: 113.5
C3-C2-C9: 104.3
C2-C3-C4: 102.9
C3-C4-C5: 103.5
C4-C5-C6: 114.0
C4-C5-C9: 104.6
C6-C5-C9: 113.7
C5-C6-C7: 119.9
C5-C6-C8: 119.8
C7-C6-C8: 60.2
C6-C7-C8: 59.9
C7-C8-C6: 59.9
C5-C9-C2: 106.5

[SiH3][C@@H]1CC[C@@H]([C@H]2CO2)C1:

bond: length (Å)
Si1-C2: 1.867
C2-C3: 1.537
C3-C4: 1.525
C4-C5: 1.530
C5-C6: 1.503
C6-C7: 1.461
C7-O8: 1.432
C5-C9: 1.554
C9-C2: 1.549
O8-C6: 1.431

angle: value (degrees)
Si1-C2-C3: 114.3
Si1-C2-C9: 113.5
C3-C2-C9: 104.1
C2-C3-C4: 103.0
C3-C4-C5: 103.4
C4-C5-C6: 115.3
C4-C5-C9: 105.1
C6-C5-C9: 111.6
C5-C6-C7: 123.5
C5-C6-O8: 116.3
C7-C6-O8: 59.4
C6-C7-O8: 59.3
C7-O8-C6: 61.4
C5-C9-C2: 106.2

[SiH3][C@@H]1CC[C@H]([C@@H]2CO2)C1:

bond: length (Å)
Si1-C2: 1.868
C2-C3: 1.535
C3-C4: 1.528
C4-C5: 1.540
C5-C6: 1.501
C6-C7: 1.460
C7-O8: 1.433
C5-C9: 1.552
C9-C2: 1.543
O8-C6: 1.428

angle: value (degrees)
Si1-C2-C3: 114.9
Si1-C2-C9: 113.3
C3-C2-C9: 103.0
C2-C3-C4: 102.9
C3-C4-C5: 104.6
C4-C5-C6: 111.3
C4-C5-C9: 105.3
C6-C5-C9: 110.5
C5-C6-C7: 122.1
C5-C6-O8: 116.8
C7-C6-O8: 59.5
C6-C7-O8: 59.2
C7-O8-C6: 61.4
C5-C9-C2: 106.3

[SiH3][C@@H]1CC[C@@H](CCl)C1:

bond: length (Å)
Si1-C2: 1.868
C2-C3: 1.535
C3-C4: 1.528
C4-C5: 1.539
C5-C6: 1.516
C6-Cl7: 1.794
C5-C8: 1.550
C8-C2: 1.539

angle: value (degrees)
Si1-C2-C3: 114.7
Si1-C2-C8: 114.1
C3-C2-C8: 102.8
C2-C3-C4: 102.9
C3-C4-C5: 104.8
C4-C5-C6: 113.6
C4-C5-C8: 105.8
C6-C5-C8: 113.8
C5-C6-Cl7: 112.4
C5-C8-C2: 105.8

[SiH3][C@@H]1CC[C@H](CCl)C1:

bond: length (Å)
Si1-C2: 1.868
C2-C3: 1.555
C3-C4: 1.543
C4-C5: 1.532
C5-C6: 1.509
C6-Cl7: 1.791
C5-C8: 1.526
C8-C2: 1.537

angle: value (degrees)
Si1-C2-C3: 113.2
Si1-C2-C8: 114.1
C3-C2-C8: 104.6
C2-C3-C4: 105.9
C3-C4-C5: 105.2
C4-C5-C6: 112.0
C4-C5-C8: 102.6
C6-C5-C8: 115.1
C5-C6-Cl7: 111.7
C5-C8-C2: 103.3